Calculated reaction thermochemistry (isolated molecules, 298.15 K, from a machine-learned potential, ±0.8 kcal/mol):

reaction	heat of reaction (kcal/mol)
CCc1cccc(C(=O)CC#N)c1 + chlorine, ClCl → CCc1cccc(C(=O)C(Cl)C#N)c1 + hydrogen chloride, Cl	-20.8
CCc1cccc(C(=O)CC(=O)OC)c1 + methane, C → CCc1cccc(C(C)=O)c1 + methyl acetate, COC(C)=O	0.4
CCc1cccc(C(=O)CC(C)(C)C)c1 + methane, C → ethane, CC + CCc1cccc(C(=O)CC(C)C)c1	3.9
CCc1cccc(C(=O)CC(C)C)c1 + methane, C → propane, CCC + CCC(=O)c1cccc(CC)c1	4.2
CCc1cccc(C(=O)CC(F)(F)F)c1 + nitric acid, O[N+](=O)[O-] → CCc1ccc([N+](=O)[O-])c(C(=O)CC(F)(F)F)c1 + water, O	-25.6
CCc1cccc(C(=O)CC2CC2)c1 + hydrogen, [H][H] → CCCCC(=O)c1cccc(CC)c1	-36.7
CCc1cccc(C(=O)CC=O)c1 + water, O → CCc1cccc(C(O)(O)CC=O)c1	-5.7
CCc1cccc(C(=O)CCN)c1 + chlorine, ClCl → CCc1cccc(C(=O)C(Cl)CN)c1 + hydrogen chloride, Cl	-27.9
CCc1cccc(C(=O)CCc2ccccc2)c1 + chlorine, ClCl → CCc1cccc(C(=O)CCc2ccc(Cl)cc2)c1 + hydrogen chloride, Cl	-29.0
CCc1cccc(C(=O)CF)c1 + hydrogen, [H][H] → CCc1cccc(C(O)CF)c1	-17.5
CCc1cccc(C(=O)CN)c1 + chlorine, ClCl → CC(Cl)c1cccc(C(=O)CN)c1 + hydrogen chloride, Cl	-29.9
CCc1cccc(C(=O)CNC(C)=O)c1 + methane, C → CCc1cccc(C(C)=O)c1 + N-methylacetamide, CNC(C)=O	5.7